## Conformers (computed, gas phase, atoms numbered as in the SMILES, hydrogens last, machine-learned potential, ±0.4 kJ/mol)

### NNc1occc1C(=O)/C=N/O

| conformer | shape | relative energy (kJ/mol) |
| --- | --- | --- |
| 1 | H13-N1-N2-C3 75°; N1-N2-C3-O4 -16°; C6-C7-C8-O9 179°; C7-C8-C10-N11 -1°; C10-N11-O12-H19 180°; hydrogen bond N2-H···O9 2.05 Å | 0.00 |
| 2 | H13-N1-N2-C3 135°; N1-N2-C3-O4 -17°; C6-C7-C8-O9 180°; C7-C8-C10-N11 0°; C10-N11-O12-H19 -180°; hydrogen bond N2-H···O9 1.97 Å | 6.62 |
| 3 | H13-N1-N2-C3 -42°; N1-N2-C3-O4 144°; C6-C7-C8-O9 160°; C7-C8-C10-N11 -17°; C10-N11-O12-H19 179°; hydrogen bond N1-H···O9 2.02 Å | 14.60 |

### NNc1occc1C(=O)/C=N\O

| conformer | shape | relative energy (kJ/mol) |
| --- | --- | --- |
| 1 | H13-N1-N2-C3 -72°; N1-N2-C3-O4 14°; C6-C7-C8-O9 178°; C7-C8-C10-N11 -58°; C10-N11-O12-H19 -176°; hydrogen bond N2-H···O9 2.09 Å | 0.00 |
| 2 | H13-N1-N2-C3 108°; N1-N2-C3-O4 18°; C6-C7-C8-O9 -177°; C7-C8-C10-N11 58°; C10-N11-O12-H19 177°; hydrogen bond N2-H···O9 2.00 Å | 5.97 |
| 3 | H13-N1-N2-C3 -134°; N1-N2-C3-O4 17°; C6-C7-C8-O9 178°; C7-C8-C10-N11 -58°; C10-N11-O12-H19 -177°; hydrogen bond N2-H···O9 2.01 Å | 6.27 |
| 4 | H13-N1-N2-C3 43°; N1-N2-C3-O4 -144°; C6-C7-C8-O9 -165°; C7-C8-C10-N11 59°; C10-N11-O12-H19 178°; hydrogen bond N1-H···O9 2.03 Å | 10.70 |
| 5 | H13-N1-N2-C3 35°; N1-N2-C3-O4 11°; C6-C7-C8-O9 -5°; C7-C8-C10-N11 69°; C10-N11-O12-H19 172°; hydrogen bond N2-H···O12 2.03 Å | 14.47 |